Conformers of CCc1ccnnc1NC(=O)c1cc(Br)c(CC)nc1O, calculated (isolated molecules, atoms numbered as in the SMILES, hydrogens last, from a machine-learned potential, ±0.4 kJ/mol)

{"conformer": "1", "shape": "C1-C2-C3-C4 18°; N7-C8-N9-C10 125°; C8-N9-C10-O11 9°; N9-C10-C12-C13 -176°; C14-C16-C17-C18 -85°", "delta_e_kj_per_mol": 0.0}
{"conformer": "2", "shape": "C1-C2-C3-C4 65°; N7-C8-N9-C10 -125°; C8-N9-C10-O11 -12°; N9-C10-C12-C13 173°; C14-C16-C17-C18 -86°", "delta_e_kj_per_mol": 0.1}
{"conformer": "3", "shape": "C1-C2-C3-C4 -112°; N7-C8-N9-C10 -124°; C8-N9-C10-O11 -8°; N9-C10-C12-C13 12°; C14-C16-C17-C18 87°; hydrogen bond O21-H···O11 1.72 Å", "delta_e_kj_per_mol": 1.1}
{"conformer": "4", "shape": "C1-C2-C3-C4 104°; N7-C8-N9-C10 122°; C8-N9-C10-O11 9°; N9-C10-C12-C13 -10°; C14-C16-C17-C18 85°; hydrogen bond O21-H···O11 1.71 Å", "delta_e_kj_per_mol": 1.1}
{"conformer": "5", "shape": "C1-C2-C3-C4 -16°; N7-C8-N9-C10 -126°; C8-N9-C10-O11 -9°; N9-C10-C12-C13 173°; C14-C16-C17-C18 178°", "delta_e_kj_per_mol": 1.5}